# Computed conformers of OC/C(=C\c1ccncc1)C1CC1 (isolated molecules, atoms numbered as in the SMILES, hydrogens last, from a machine-learned potential, ±0.1 kcal/mol)

conformer: shape | relative energy (kcal/mol)
1: H14-O1-C2-C3 -58°; O1-C2-C3-C4 -97°; C3-C4-C5-C6 -145°; C2-C3-C11-C12 -87° | 0.00
2: H14-O1-C2-C3 -166°; O1-C2-C3-C4 -97°; C3-C4-C5-C6 -144°; C2-C3-C11-C12 -153° | 0.83
3: H14-O1-C2-C3 -47°; O1-C2-C3-C4 104°; C3-C4-C5-C6 144°; C2-C3-C11-C12 -160° | 1.23
4: H14-O1-C2-C3 52°; O1-C2-C3-C4 -148°; C3-C4-C5-C6 -38°; C2-C3-C11-C12 -168° | 1.60
5: H14-O1-C2-C3 48°; O1-C2-C3-C4 20°; C3-C4-C5-C6 -144°; C2-C3-C11-C12 -82° | 2.96